## Molecules in contact, calculated (gas phase, best geometry found, against the relaxed molecules far apart, from a machine-learned potential, ±0.004 eV)

pair: energy gained on contact (eV) | closest contact
CC(C)C[SiH2]F with ammonia (N): 0.186 | H···H 2.64 Å